Calculated conformers (gas phase, atoms numbered as in the SMILES, hydrogens last, ±0.1 kcal/mol)

CC(=O)/C=C\[C@H]1C[C@@H]1c1ccc(C#N)cc1:

conformer,shape,energy above the lowest (kcal/mol)
1,C1-C2-C4-C5 -178°; C4-C5-C6-C7 147°; C7-C8-C9-C10 -35°,0.00
2,C1-C2-C4-C5 -170°; C4-C5-C6-C7 164°; C7-C8-C9-C10 -104°,0.39

CC(=O)/C=C/[C@H]1C[C@@H]1c1ccc(N)cc1:

conformer,shape,energy above the lowest (kcal/mol)
1,C1-C2-C4-C5 0°; C4-C5-C6-C7 149°; C7-C8-C9-C10 -30°; C11-C12-N13-H27 -157°,0.00
2,C1-C2-C4-C5 -178°; C4-C5-C6-C7 149°; C7-C8-C9-C10 -133°; C11-C12-N13-H27 27°,0.71
3,C1-C2-C4-C5 -1°; C4-C5-C6-C7 -9°; C7-C8-C9-C10 -28°; C11-C12-N13-H27 -27°,1.14
4,C1-C2-C4-C5 0°; C4-C5-C6-C7 -30°; C7-C8-C9-C10 -136°; C11-C12-N13-H27 27°,1.80
5,C1-C2-C4-C5 -179°; C4-C5-C6-C7 -21°; C7-C8-C9-C10 -136°; C11-C12-N13-H27 157°,2.22

CC(=O)/C=C\[C@H]1C[C@@H]1c1ccc(N)cc1:

conformer,shape,energy above the lowest (kcal/mol)
1,C1-C2-C4-C5 -171°; C4-C5-C6-C7 160°; C7-C8-C9-C10 75°; C11-C12-N13-H27 -28°,0.00
2,C1-C2-C4-C5 -168°; C4-C5-C6-C7 159°; C7-C8-C9-C10 75°; C11-C12-N13-H27 28°,0.02
3,C1-C2-C4-C5 8°; C4-C5-C6-C7 158°; C7-C8-C9-C10 -31°; C11-C12-N13-H27 -28°,1.40
4,C1-C2-C4-C5 8°; C4-C5-C6-C7 156°; C7-C8-C9-C10 -29°; C11-C12-N13-H27 157°,1.42

CC(=O)C[C@H]1C[C@H]1/C=C/B(O)O:

conformer,shape,energy above the lowest (kcal/mol)
1,C1-C2-C4-C5 -52°; C2-C4-C5-C6 -129°; C6-C7-C8-C9 -158°; C8-C9-B10-O11 31°; C9-B10-O11-H24 10°; hydrogen bond O11-H···O3 2.13 Å,0.00
2,C1-C2-C4-C5 163°; C2-C4-C5-C6 -151°; C6-C7-C8-C9 -10°; C8-C9-B10-O11 -7°; C9-B10-O11-H24 179°,1.74
3,C1-C2-C4-C5 -31°; C2-C4-C5-C6 -141°; C6-C7-C8-C9 -152°; C8-C9-B10-O11 -6°; C9-B10-O11-H24 178°,2.12
4,C1-C2-C4-C5 -51°; C2-C4-C5-C6 -129°; C6-C7-C8-C9 -159°; C8-C9-B10-O11 34°; C9-B10-O11-H24 10°; hydrogen bond O11-H···O3 2.14 Å,2.25
5,C1-C2-C4-C5 -177°; C2-C4-C5-C6 -144°; C6-C7-C8-C9 -9°; C8-C9-B10-O11 163°; C9-B10-O11-H24 -3°,4.18